Effects of one substituent, computed (gas phase)

**Length of the C-N bond**

{"substituent": "acetoxy", "molecule": "COC(=O)CS(=O)(=O)NCOC(C)=O", "length_of_the_c_n_bond_angstrom": 1.435}
{"substituent": "acetyl", "molecule": "COC(=O)CS(=O)(=O)NCC(C)=O", "length_of_the_c_n_bond_angstrom": 1.444}
{"substituent": "mercapto", "molecule": "COC(=O)CS(=O)(=O)NCS", "length_of_the_c_n_bond_angstrom": 1.448}
{"substituent": "methoxycarbonyl", "molecule": "COC(=O)CNS(=O)(=O)CC(=O)OC", "length_of_the_c_n_bond_angstrom": 1.448}
{"substituent": "carbamoyl", "molecule": "COC(=O)CS(=O)(=O)NCC(N)=O", "length_of_the_c_n_bond_angstrom": 1.449}
{"substituent": "formyl", "molecule": "COC(=O)CS(=O)(=O)NCC=O", "length_of_the_c_n_bond_angstrom": 1.449}
{"substituent": "methylthio", "molecule": "COC(=O)CS(=O)(=O)NCSC", "length_of_the_c_n_bond_angstrom": 1.459}
{"substituent": "H", "molecule": "CNS(=O)(=O)CC(=O)OC", "length_of_the_c_n_bond_angstrom": 1.460}
{"substituent": "tert-butyl", "molecule": "COC(=O)CS(=O)(=O)NCC(C)(C)C", "length_of_the_c_n_bond_angstrom": 1.465}
{"substituent": "ethyl", "molecule": "CCCNS(=O)(=O)CC(=O)OC", "length_of_the_c_n_bond_angstrom": 1.466}
{"substituent": "cyclopropyl", "molecule": "COC(=O)CS(=O)(=O)NCC1CC1", "length_of_the_c_n_bond_angstrom": 1.466}
{"substituent": "vinyl", "molecule": "C=CCNS(=O)(=O)CC(=O)OC", "length_of_the_c_n_bond_angstrom": 1.467}

**Length of the C-S bond**

{"substituent": "ethyl", "molecule": "CCc1cccc(S(=O)(=O)NCC(=O)O)c1", "length_of_the_c_s_bond_angstrom": 1.762}
{"substituent": "formyl", "molecule": "O=Cc1cccc(S(=O)(=O)NCC(=O)O)c1", "length_of_the_c_s_bond_angstrom": 1.762}
{"substituent": "carbamoyl", "molecule": "NC(=O)c1cccc(S(=O)(=O)NCC(=O)O)c1", "length_of_the_c_s_bond_angstrom": 1.763}
{"substituent": "acetamido", "molecule": "CC(=O)Nc1cccc(S(=O)(=O)NCC(=O)O)c1", "length_of_the_c_s_bond_angstrom": 1.763}
{"substituent": "dimethylamino", "molecule": "CN(C)c1cccc(S(=O)(=O)NCC(=O)O)c1", "length_of_the_c_s_bond_angstrom": 1.763}
{"substituent": "methoxy", "molecule": "COc1cccc(S(=O)(=O)NCC(=O)O)c1", "length_of_the_c_s_bond_angstrom": 1.763}
{"substituent": "tert-butyl", "molecule": "CC(C)(C)c1cccc(S(=O)(=O)NCC(=O)O)c1", "length_of_the_c_s_bond_angstrom": 1.763}
{"substituent": "mercapto", "molecule": "O=C(O)CNS(=O)(=O)c1cccc(S)c1", "length_of_the_c_s_bond_angstrom": 1.763}
{"substituent": "ethynyl", "molecule": "C#Cc1cccc(S(=O)(=O)NCC(=O)O)c1", "length_of_the_c_s_bond_angstrom": 1.765}
{"substituent": "acetyl", "molecule": "CC(=O)c1cccc(S(=O)(=O)NCC(=O)O)c1", "length_of_the_c_s_bond_angstrom": 1.765}
{"substituent": "bromo", "molecule": "O=C(O)CNS(=O)(=O)c1cccc(Br)c1", "length_of_the_c_s_bond_angstrom": 1.765}
{"substituent": "cyano", "molecule": "N#Cc1cccc(S(=O)(=O)NCC(=O)O)c1", "length_of_the_c_s_bond_angstrom": 1.767}